Computed reaction enthalpies from bond strengths (gas phase, 298.15 K, bond dissociation enthalpies in kJ/mol, ±2 kJ/mol):

OCc1cccc(NCF)c1 + N -> NCO + FCNc1ccccc1: ΔH 24.1 kJ/mol
  broken: C-C in OCc1cccc(NCF)c1 415.0, N-H in N 448.6
  formed: C-N in NCO 368.7, C-H in FCNc1ccccc1 470.8

O=C(O)c1cnccc1C(F)(F)F + BrBr -> O=C(O)Br + FC(F)(F)c1ccncc1Br: ΔH -5.3 kJ/mol
  broken: C-C in O=C(O)c1cnccc1C(F)(F)F 425.3, Br-Br in BrBr 192.5
  formed: C-Br in O=C(O)Br 287.7, C-Br in FC(F)(F)c1ccncc1Br 335.4

O=C(O)C12CCOC1(CO)CSCN2 + ClCl -> Cl + O=C(O)C12CC(Cl)OC1(CO)CSCN2: ΔH -135.5 kJ/mol
  broken: H-C in O=C(O)C12CCOC1(CO)CSCN2 394.5, Cl-Cl in ClCl 242.0
  formed: H-Cl in Cl 431.1, C-Cl in O=C(O)C12CC(Cl)OC1(CO)CSCN2 340.9

CC(C)(C=O)CS + F -> FCS + CC(C)C=O: ΔH 63.1 kJ/mol
  broken: C-C in CC(C)(C=O)CS 293.2, F-H in F 570.3
  formed: C-F in FCS 441.7, C-H in CC(C)C=O 358.7